**Calculated enthalpies of isomers (gas phase, 298.15 K)**

**C5H7BrF2 (±0.18 kcal/mol)**

| isomer | relative enthalpy (kcal/mol) |
| --- | --- |
| FC(F)[C@H]1CC[C@@H]1Br | 0.0 |
| FC(F)[C@H]1CC[C@H]1Br | 1.6 |

**C9H13NS (±0.2 kcal/mol)**

| isomer | relative enthalpy (kcal/mol) |
| --- | --- |
| C=C[C@H](N/C=C\C#CC)SC | 0.0 |
| C=C[C@H](N/C=C/C#CC)SC | 2.6 |

**C7H10F2 (±0.19 kcal/mol)**

| isomer | relative enthalpy (kcal/mol) |
| --- | --- |
| C=C(/C=C/CC)C(F)F | 0.0 |
| C=C(/C=C\CC)C(F)F | 2.5 |

**C9H17NSi (±0.5 kcal/mol)**

| isomer | relative enthalpy (kcal/mol) |
| --- | --- |
| C[Si](C)(C)/N=C/C=C/C1CC1 | 0.0 |
| C[Si](C)(C)/C=C/C=C\C=C\N | 2.7 |
| C=C(C)/N=C/C=C/[Si](C)(C)C | 4.7 |
| C[Si](C)(C)/C=C/C=N/C1CC1 | 15.4 |
| C#C/C=C/N(C)C[Si](C)(C)C | 34.1 |

**C5H10O2S (±0.4 kcal/mol)**

| isomer | relative enthalpy (kcal/mol) |
| --- | --- |
| CC(C)OC(=O)CS | 0.0 |
| O=C(CS)CCCO | 15.1 |
| COCCC(=O)CS | 25.2 |
| COCC(=O)CSC | 27.7 |

**C6H11BrO2S2 (±0.2 kcal/mol)**

| isomer | relative enthalpy (kcal/mol) |
| --- | --- |
| CS(=O)(=O)[C@H]1CCC[C@]1(S)Br | 0.0 |
| CS(=O)(=O)[C@H]1CCC[C@@]1(S)Br | 0.7 |

**C5H5NO2 (±0.18 kcal/mol)**

| isomer | relative enthalpy (kcal/mol) |
| --- | --- |
| C#C[C@H]1N[C@@H]1C(=O)O | 0.0 |
| C#C[C@H]1N[C@H]1C(=O)O | 0.6 |

**C9H8F6OSi (±0.7 kcal/mol)**

| isomer | relative enthalpy (kcal/mol) |
| --- | --- |
| FC(F)(F)O[SiH2]Cc1ccc(C(F)(F)F)cc1 | 0.0 |
| FC(F)(F)[SiH2]OCc1ccc(C(F)(F)F)cc1 | 23.2 |